Bond lengths and angles of CC(=O)CBc1ccncc1, calculated (gas phase, atoms numbered as in the SMILES, hydrogens last)

bond,length (Å)
C1-C2,1.506
C2=O3,1.211
C2-C4,1.511
C4-B5,1.568
B5-C6,1.550
C6:C7,1.400
C7:C8,1.390
C8:N9,1.335
N9:C10,1.337
C10:C11,1.389
C11:C6,1.400

angle,value (degrees)
C1-C2-O3,122.0
C1-C2-C4,117.1
O3-C2-C4,120.9
C2-C4-B5,112.1
C4-B5-C6,123.8
B5-C6-C7,120.1
B5-C6-C11,123.7
C7-C6-C11,116.3
C6-C7-C8,119.9
C7-C8-N9,123.4
C8-N9-C10,117.1
N9-C10-C11,123.6
C10-C11-C6,119.7